# Bond strengths (calculated, isolated molecules, 298.15 K, ±0.6 kcal/mol)

## O=C(O)c1ccc2cc(S)oc2c1

| bond | radicals formed | bond dissociation enthalpy (kcal/mol) |
| --- | --- | --- |
| C-H | O=C(O)c1ccc2[c]c(S)oc2c1 + hydrogen atom ([H]) | 120.9 |
| C-H | O=C(O)c1[c]c2oc(S)cc2cc1 + hydrogen atom ([H]) | 116.4 |
| C-H | O=C(O)c1[c]cc2cc(S)oc2c1 + hydrogen atom ([H]) | 114.4 |
| C-H | O=C(O)c1c[c]c2cc(S)oc2c1 + hydrogen atom ([H]) | 114.0 |
| O-H | [O]C(=O)c1ccc2cc(S)oc2c1 + hydrogen atom ([H]) | 109.5 |
| C-O | O=[C]c1ccc2cc(S)oc2c1 + hydroxyl radical ([OH]) | 109.5 |
| C-C | O=[C]O + Sc1cc2cc[c]cc2o1 | 107.5 |
| C-S | O=C(O)c1ccc2c[c]oc2c1 + sulfanyl radical ([SH]) | 94.6 |
| S-H | O=C(O)c1ccc2cc([S])oc2c1 + hydrogen atom ([H]) | 74.3 |

## O=C(O)c1ccc2cc([N+](=O)[O-])oc2c1

| bond | radicals formed | bond dissociation enthalpy (kcal/mol) |
| --- | --- | --- |
| C-H | O=C(O)c1ccc2[c]c([N+](=O)[O-])oc2c1 + hydrogen atom ([H]) | 122.4 |
| C-H | O=C(O)c1[c]c2oc([N+](=O)[O-])cc2cc1 + hydrogen atom ([H]) | 117.0 |
| C-H | O=C(O)c1[c]cc2cc([N+](=O)[O-])oc2c1 + hydrogen atom ([H]) | 114.8 |
| C-H | O=C(O)c1c[c]c2cc([N+](=O)[O-])oc2c1 + hydrogen atom ([H]) | 114.5 |
| O-H | [O]C(=O)c1ccc2cc([N+](=O)[O-])oc2c1 + hydrogen atom ([H]) | 110.4 |
| C-O | O=[C]c1ccc2cc([N+](=O)[O-])oc2c1 + hydroxyl radical ([OH]) | 110.0 |
| C-C | O=[C]O + O=[N+]([O-])c1cc2cc[c]cc2o1 | 106.8 |
| C-N | O=C(O)c1ccc2c[c]oc2c1 + O=[N+][O-] | 73.6 |

## O=Cc1cc2ccc(C3CC3)cc2o1

| bond | radicals formed | bond dissociation enthalpy (kcal/mol) |
| --- | --- | --- |
| C-H | O=Cc1[c]c2ccc(C3CC3)cc2o1 + hydrogen atom ([H]) | 120.6 |
| C-H | O=Cc1cc2ccc(C3CC3)[c]c2o1 + hydrogen atom ([H]) | 115.0 |
| C-H | O=Cc1cc2[c]cc(C3CC3)cc2o1 + hydrogen atom ([H]) | 113.6 |
| C-C | O=Cc1cc2cc[c]cc2o1 + [CH]1CC1 | 113.2 |
| C-H | O=Cc1cc2c[c]c(C3CC3)cc2o1 + hydrogen atom ([H]) | 112.7 |
| C-H | O=Cc1cc2ccc(C3[CH]C3)cc2o1 + hydrogen atom ([H]) | 108.3 |
| C-C | formyl radical ([CH]=O) + [c]1cc2ccc(C3CC3)cc2o1 | 105.6 |
| C-H | O=Cc1cc2ccc([C]3CC3)cc2o1 + hydrogen atom ([H]) | 96.1 |
| C-H | O=[C]c1cc2ccc(C3CC3)cc2o1 + hydrogen atom ([H]) | 91.2 |

## O=Cc1cc2ccc(Cl)cc2o1

| bond | radicals formed | bond dissociation enthalpy (kcal/mol) |
| --- | --- | --- |
| C-H | O=Cc1[c]c2ccc(Cl)cc2o1 + hydrogen atom ([H]) | 121.0 |
| C-H | O=Cc1cc2ccc(Cl)[c]c2o1 + hydrogen atom ([H]) | 117.1 |
| C-H | O=Cc1cc2c[c]c(Cl)cc2o1 + hydrogen atom ([H]) | 115.1 |
| C-H | O=Cc1cc2[c]cc(Cl)cc2o1 + hydrogen atom ([H]) | 114.1 |
| C-C | formyl radical ([CH]=O) + Clc1ccc2c[c]oc2c1 | 105.2 |
| C-Cl | O=Cc1cc2cc[c]cc2o1 + chlorine atom ([Cl]) | 96.5 |
| C-H | O=[C]c1cc2ccc(Cl)cc2o1 + hydrogen atom ([H]) | 91.5 |

## O=Cc1ccc2cc(C(=O)O)oc2c1

| bond | radicals formed | bond dissociation enthalpy (kcal/mol) |
| --- | --- | --- |
| C-H | O=Cc1ccc2[c]c(C(=O)O)oc2c1 + hydrogen atom ([H]) | 121.3 |
| C-H | O=Cc1[c]c2oc(C(=O)O)cc2cc1 + hydrogen atom ([H]) | 116.2 |
| C-H | O=Cc1[c]cc2cc(C(=O)O)oc2c1 + hydrogen atom ([H]) | 114.2 |
| C-H | O=Cc1c[c]c2cc(C(=O)O)oc2c1 + hydrogen atom ([H]) | 113.9 |
| C-C | O=Cc1ccc2c[c]oc2c1 + O=[C]O | 111.2 |
| O-H | [O]C(=O)c1cc2ccc(C=O)cc2o1 + hydrogen atom ([H]) | 111.0 |
| C-O | O=[C]c1cc2ccc(C=O)cc2o1 + hydroxyl radical ([OH]) | 109.1 |
| C-C | formyl radical ([CH]=O) + O=C(O)c1cc2cc[c]cc2o1 | 99.3 |
| C-H | O=[C]c1ccc2cc(C(=O)O)oc2c1 + hydrogen atom ([H]) | 91.2 |

## O=Cc1ccc2cc(C(F)(F)F)oc2c1

| bond | radicals formed | bond dissociation enthalpy (kcal/mol) |
| --- | --- | --- |
| C-H | O=Cc1ccc2[c]c(C(F)(F)F)oc2c1 + hydrogen atom ([H]) | 121.6 |
| C-H | O=Cc1[c]c2oc(C(F)(F)F)cc2cc1 + hydrogen atom ([H]) | 116.3 |
| C-F | O=Cc1ccc2cc([C](F)F)oc2c1 + fluorine atom ([F]) | 116.0 |
| C-H | O=Cc1[c]cc2cc(C(F)(F)F)oc2c1 + hydrogen atom ([H]) | 114.2 |
| C-C | O=Cc1ccc2c[c]oc2c1 + F[C](F)F | 114.0 |
| C-H | O=Cc1c[c]c2cc(C(F)(F)F)oc2c1 + hydrogen atom ([H]) | 114.0 |
| C-C | formyl radical ([CH]=O) + FC(F)(F)c1cc2cc[c]cc2o1 | 99.3 |
| C-H | O=[C]c1ccc2cc(C(F)(F)F)oc2c1 + hydrogen atom ([H]) | 91.2 |